# Bond dissociation enthalpies of Cc1c[nH]c(CO)n1 (computed, gas phase, 298.15 K, from a machine-learned potential, ±0.5 kcal/mol)

bond: radicals formed; bond dissociation enthalpy (kcal/mol)
C-H: Cc1[c][nH]c(CO)n1 + [H]; 120.1
C-C: [CH3] + OCc1n[c]c[nH]1; 109.6
C-C: Cc1c[nH][c]n1 + [CH2]O; 105.8
O-H: Cc1c[nH]c(C[O])n1 + [H]; 104.7
N-H: CC1=C[N]C(CO)=N1 + [H]; 90.8
C-H: [CH2]c1c[nH]c(CO)n1 + [H]; 90.7
C-H: Cc1c[nH]c([CH]O)n1 + [H]; 81.9
C-O: [CH2]c1nc(C)c[nH]1 + [OH]; 81.5